Computed reaction enthalpies from bond strengths (gas phase, 298.15 K, bond dissociation enthalpies in kJ/mol, ±2 kJ/mol):

CN(C)c1ccncc1CO + CCl -> CO + CN(C)c1ccncc1CCl
Broken: O-C in CN(C)c1ccncc1CO 342.3, C-Cl in CCl 349.7
Formed: O-C in CO 384.1, C-Cl in CN(C)c1ccncc1CCl 298.1
ΔH = 692.0 - 682.2 = 9.8 kJ/mol

C1=CC(C2CCC2)CO1 + F -> FC1C=COC1 + C1CCC1
Broken: C-C in C1=CC(C2CCC2)CO1 306.3, F-H in F 570.3
Formed: C-F in FC1C=COC1 411.3, C-H in C1CCC1 417.6
ΔH = 876.6 - 828.9 = 47.7 kJ/mol